# Computed geometry (isolated molecules, Å, at the energy minimum)

21
C9H9NO2
O 0.9088 1.4957 -4.5340
H 0.2788 0.1220 -2.5045
C 0.4621 0.9021 -1.7737
H -0.5056 -3.3904 3.5253
H 1.0946 2.9200 -1.5551
C -1.1291 -2.5391 3.2462
H -1.0336 -2.9208 1.0885
C -0.8841 -1.4598 4.2008
O 1.5261 3.5624 -3.9189
N -0.6819 -0.5907 4.9351
C 1.0937 2.3088 -3.6623
H -2.1646 -2.8657 3.3579
C -0.4373 -0.9364 1.4218
C -0.8604 -2.1422 1.8221
H -0.3732 -1.3889 -0.7018
H -0.2628 -0.1565 2.1554
C 0.2310 0.5978 -0.3834
H 0.4111 1.3815 0.3445
C -0.1965 -0.6106 0.0334
C 0.8897 2.0937 -2.2210
H 1.6333 3.6170 -4.8764

Structure: N#CC/C=C/C=C/C=C/C(=O)O